# Electron affinities of radicals (computed, isolated molecules, 298.15 K, machine-learned potential, ±1.8 kJ/mol)

radical: anion, electron affinity (kJ/mol)
[CH2]C(=O)NC=CS: [CH2-]C(=O)NC=CS, 203
CC(=O)[N]C=CS: CC(=O)[N-]C=CS, 235